# Calculated effects of one substituent (gas phase, 298.15 K, from a machine-learned potential, ±0.5 kcal/mol)

## Bond dissociation enthalpy

substituent	molecule	product	bond dissociation enthalpy (kcal/mol)
acetyl	CC(=O)CC(O)CO	[CH2]C(C)=O + O[CH]CO	83.6
tert-butyl	CC(C)(C)CC(O)CO	[CH2]C(C)(C)C + O[CH]CO	84.9
hydroxy	OCC(O)CO (glycerol)	[CH2]O + O[CH]CO	85.0
methyl	CCC(O)CO	[CH2]C + O[CH]CO	85.6
methylsulfonyl	CS(=O)(=O)CC(O)CO	[CH2]S(C)(=O)=O + O[CH]CO	91.2

substituent	molecule	product	bond dissociation enthalpy (kcal/mol)
nitro	COS(=O)(=O)OC[N+](=O)[O-]	COS([O])(=O)=O + [CH2][N+](=O)[O-]	85.4
methylsulfonyl	COS(=O)(=O)OCS(C)(=O)=O	COS([O])(=O)=O + [CH2]S(C)(=O)=O	87.1
methoxymethyl	COCCOS(=O)(=O)OC	[CH2]COC + COS([O])(=O)=O	89.7
cyanomethyl	COS(=O)(=O)OCCC#N	COS([O])(=O)=O + [CH2]CC#N	89.7
fluoro	COS(=O)(=O)OCF	COS([O])(=O)=O + [CH2]F	93.7

## Deprotonation enthalpy

substituent	molecule	product	deprotonation enthalpy (kcal/mol)
acetyl	CC(=O)C1CCCCN1	CC(=O)[C-]1CCCCN1	364.5
carboxy	O=C(O)C1CCCCN1	O=C(O)[C-]1CCCCN1	367.7
methoxycarbonyl	COC(=O)C1CCCCN1	COC(=O)[C-]1CCCCN1	370.7
methylsulfonyl	CS(=O)(=O)C1CCCCN1	CS(=O)(=O)[C-]1CCCCN1	372.7
cyano	N#CC1CCCCN1	N#C[C-]1CCCCN1	375.9